Calculated conformers (gas phase, atoms numbered as in the SMILES, hydrogens last, from a machine-learned potential, ±0.4 kJ/mol)

OB(O)/C(=C/c1c[nH]cn1)N1CCCNC1

| conformer | shape | energy above the lowest (kJ/mol) |
| --- | --- | --- |
| 1 | H17-O1-B2-O3 176°; O1-B2-O3-H18 -3°; O1-B2-C4-C5 160°; C4-C5-C6-C7 -44°; B2-C4-N11-C12 -76° | 0.00 |
| 2 | H17-O1-B2-O3 175°; O1-B2-O3-H18 176°; O1-B2-C4-C5 136°; C4-C5-C6-C7 -8°; B2-C4-N11-C12 -32° | 6.28 |
| 3 | H17-O1-B2-O3 -176°; O1-B2-O3-H18 -175°; O1-B2-C4-C5 -137°; C4-C5-C6-C7 -173°; B2-C4-N11-C12 -125° | 12.84 |
| 4 | H17-O1-B2-O3 -175°; O1-B2-O3-H18 -176°; O1-B2-C4-C5 34°; C4-C5-C6-C7 7°; B2-C4-N11-C12 34° | 31.75 |
| 5 | H17-O1-B2-O3 -2°; O1-B2-O3-H18 0°; O1-B2-C4-C5 -15°; C4-C5-C6-C7 -1°; B2-C4-N11-C12 -56° | 36.79 |

OB(O)/C(=C\c1c[nH]cn1)N1CCCNC1

| conformer | shape | energy above the lowest (kJ/mol) |
| --- | --- | --- |
| 1 | H17-O1-B2-O3 -180°; O1-B2-O3-H18 11°; O1-B2-C4-C5 -109°; C4-C5-C6-C7 -169°; B2-C4-N11-C12 179° | 0.00 |
| 2 | H17-O1-B2-O3 177°; O1-B2-O3-H18 178°; O1-B2-C4-C5 -115°; C4-C5-C6-C7 -170°; B2-C4-N11-C12 -179° | 3.58 |
| 3 | H17-O1-B2-O3 179°; O1-B2-O3-H18 11°; O1-B2-C4-C5 -110°; C4-C5-C6-C7 -169°; B2-C4-N11-C12 43° | 10.64 |
| 4 | H17-O1-B2-O3 -179°; O1-B2-O3-H18 13°; O1-B2-C4-C5 -102°; C4-C5-C6-C7 -175°; B2-C4-N11-C12 173° | 19.37 |
| 5 | H17-O1-B2-O3 -2°; O1-B2-O3-H18 -6°; O1-B2-C4-C5 114°; C4-C5-C6-C7 -39°; B2-C4-N11-C12 -44° | 32.19 |